**Computed conformers (isolated molecules, atoms numbered as in the SMILES, hydrogens last, ±0.1 kcal/mol)**

CC(C)(C)N[C@H](OC(=O)[C@H]1OCCS1)n1nnnc1Cl

conformer	shape	energy above the lowest (kcal/mol)
1	C1-C2-N5-C6 62°; C2-N5-C6-O7 -165°; N5-C6-O7-C8 164°; C6-O7-C8-O9 -9°; O7-C8-C10-O11 165°	0.00
2	C1-C2-N5-C6 51°; C2-N5-C6-O7 -175°; N5-C6-O7-C8 158°; C6-O7-C8-O9 -10°; O7-C8-C10-O11 168°	0.37
3	C1-C2-N5-C6 -70°; C2-N5-C6-O7 -87°; N5-C6-O7-C8 152°; C6-O7-C8-O9 -13°; O7-C8-C10-O11 169°	0.52
4	C1-C2-N5-C6 -53°; C2-N5-C6-O7 -71°; N5-C6-O7-C8 162°; C6-O7-C8-O9 4°; O7-C8-C10-O11 -33°	1.22
5	C1-C2-N5-C6 59°; C2-N5-C6-O7 -165°; N5-C6-O7-C8 161°; C6-O7-C8-O9 3°; O7-C8-C10-O11 -23°	1.36

CC(C)(C)NC1(CN[C@H]2C[C@H](C(=O)CC(=O)O)SCO2)CC1

conformer	shape	energy above the lowest (kcal/mol)
1	C1-C2-N5-C6 167°; C2-N5-C6-C7 61°; N5-C6-C7-N8 51°; C6-C7-N8-C9 58°; C7-N8-C9-C10 162°; N8 on C9 equatorial; C12 on C11 axial; hydrogen bond N5-H···O20 2.25 Å	0.00
2	C1-C2-N5-C6 -168°; C2-N5-C6-C7 95°; N5-C6-C7-N8 -179°; C6-C7-N8-C9 120°; C7-N8-C9-C10 170°; N8 on C9 equatorial; C12 on C11 axial	6.07
3	C1-C2-N5-C6 165°; C2-N5-C6-C7 59°; N5-C6-C7-N8 169°; C6-C7-N8-C9 164°; C7-N8-C9-C10 161°	7.31
4	C1-C2-N5-C6 -77°; C2-N5-C6-C7 57°; N5-C6-C7-N8 58°; C6-C7-N8-C9 -168°; C7-N8-C9-C10 165°; N8 on C9 equatorial; C12 on C11 axial	7.43
5	C1-C2-N5-C6 -60°; C2-N5-C6-C7 -83°; N5-C6-C7-N8 -108°; C6-C7-N8-C9 56°; C7-N8-C9-C10 74°; N8 on C9 equatorial; C12 on C11 axial	8.67

CC(C)(C)NC1(CN[C@H]2C[C@@H](C(=O)CC(=O)O)SCO2)CC1

conformer	shape	energy above the lowest (kcal/mol)
1	C1-C2-N5-C6 46°; C2-N5-C6-C7 60°; N5-C6-C7-N8 56°; C6-C7-N8-C9 -172°; C7-N8-C9-C10 176°; N8 on C9 equatorial; C12 on C11 equatorial	0.00
2	C1-C2-N5-C6 86°; C2-N5-C6-C7 -72°; N5-C6-C7-N8 -48°; C6-C7-N8-C9 -57°; C7-N8-C9-C10 170°; N8 on C9 equatorial; C12 on C11 equatorial	2.45
3	C1-C2-N5-C6 -53°; C2-N5-C6-C7 -66°; N5-C6-C7-N8 -59°; C6-C7-N8-C9 176°; C7-N8-C9-C10 -74°; hydrogen bond O17-H···O13 1.89 Å	3.06
4	C1-C2-N5-C6 53°; C2-N5-C6-C7 -73°; N5-C6-C7-N8 -49°; C6-C7-N8-C9 -79°; C7-N8-C9-C10 104°; N8 on C9 equatorial; C12 on C11 equatorial	4.34
5	C1-C2-N5-C6 168°; C2-N5-C6-C7 60°; N5-C6-C7-N8 -97°; C6-C7-N8-C9 -168°; C7-N8-C9-C10 -48°; N8 on C9 equatorial; C12 on C11 equatorial	4.96

CC(C)(C)N[C@]12CN[C@]1(C(N)=O)CC[C@](Cl)(C(F)(F)F)C[C@@H](Cl)C2

conformer	shape	energy above the lowest (kcal/mol)
1	C1-C2-N5-C6 38°; C2-N5-C6-C7 -80°; N8-C9-C10-N11 -98°; C9-C10-N11-H38 -179°; C14-C15-C17-F18 56°	0.00
2	C1-C2-N5-C6 99°; C2-N5-C6-C7 -63°; N8-C9-C10-N11 -27°; C9-C10-N11-H38 180°; C14-C15-C17-F18 -66°	0.92
3	C1-C2-N5-C6 -157°; C2-N5-C6-C7 -48°; N8-C9-C10-N11 -28°; C9-C10-N11-H38 14°; C14-C15-C17-F18 175°	4.17

CC(C)(C)N[C@]12CN[C@]1(C(N)=O)CC[C@@](Cl)(C(F)(F)F)C[C@H](Cl)C2

conformer	shape	energy above the lowest (kcal/mol)
1	C1-C2-N5-C6 -94°; C2-N5-C6-C7 -82°; N8-C9-C10-N11 -76°; C9-C10-N11-H38 -178°; C14-C15-C17-F18 65°	0.00
2	C1-C2-N5-C6 -23°; C2-N5-C6-C7 -62°; N8-C9-C10-N11 -77°; C9-C10-N11-H38 -18°; C14-C15-C17-F18 65°	2.77
3	C1-C2-N5-C6 -96°; C2-N5-C6-C7 -81°; N8-C9-C10-N11 101°; C9-C10-N11-H38 4°; C14-C15-C17-F18 65°	3.01
4	C1-C2-N5-C6 -154°; C2-N5-C6-C7 -51°; N8-C9-C10-N11 -45°; C9-C10-N11-H38 176°; C14-C15-C17-F18 -174°	5.08

CC(C)(C)N[C@]12CN[C@@]1(C(N)=O)CC[C@](Cl)(C(F)(F)F)C[C@@H](Cl)C2

conformer	shape	energy above the lowest (kcal/mol)
1	C1-C2-N5-C6 38°; C2-N5-C6-C7 -66°; N8-C9-C10-N11 -173°; C9-C10-N11-H38 180°; C14-C15-C17-F18 -63°	0.00
2	C1-C2-N5-C6 -165°; C2-N5-C6-C7 -45°; N8-C9-C10-N11 41°; C9-C10-N11-H38 167°; C14-C15-C17-F18 -65°; hydrogen bond N5-H···O12 1.91 Å	3.28
3	C1-C2-N5-C6 80°; C2-N5-C6-C7 -38°; N8-C9-C10-N11 11°; C9-C10-N11-H38 176°; C14-C15-C17-F18 42°; hydrogen bond N5-H···O12 2.02 Å	3.38
4	C1-C2-N5-C6 174°; C2-N5-C6-C7 -74°; N8-C9-C10-N11 29°; C9-C10-N11-H38 2°; C14-C15-C17-F18 -57°; hydrogen bond N5-H···O12 2.24 Å	4.27